## Reaction energies, computed (gas phase, 298.15 K, ±3 kJ/mol)

reaction                                                                                            type                                                heat of reaction (kJ/mol)
C=CC(SC=CCC(C)=O)C(N)=O + C=CC=C (1,3-butadiene) = C=CC(SC1CC=CCC1CC(C)=O)C(N)=O                    Diels-Alder reaction with 1,3-butadiene             -159
C=CC(SC=CCC(C)=O)C(N)=O + Cl (hydrogen chloride) = C=CC(SC(Cl)CCC(C)=O)C(N)=O                       addition of hydrogen chloride to the C=C bond       -50
C=CC(SC=CCC(C)=O)C(N)=O + C (methane) = C=CCSC=CCC(C)=O + CC(N)=O (acetamide)                       exchange of groups with methane                     16
C=CC(SC=CCC(C)=O)C(N)=O + C#N (hydrogen cyanide) = C=CC(SC=CCC(C)(O)C#N)C(N)=O                      addition of hydrogen cyanide to the carbonyl group  -66
CC(C)CC=Cc1cccc(N(C)C)c1 + ClCl (chlorine) = CC(C)CC=Cc1ccc(Cl)c(N(C)C)c1 + Cl (hydrogen chloride)  chlorination of the aromatic ring                   -116
CC(C)CC=Cc1cccc(N(C)C)c1 + [H][H] (hydrogen) = CC(C)CCCc1cccc(N(C)C)c1                              hydrogenation of the C=C bond                       -106
CC(C)CC=Cc1cccc(N(C)C)c1 + C (methane) = CC(C)C (isobutane) + CC=Cc1cccc(N(C)C)c1                   exchange of groups with methane                     12
CC(C)CC=Cc1cccc(N(C)C)c1 + BrBr (bromine) = CC(C)CC(Br)C(Br)c1cccc(N(C)C)c1                         addition of bromine to the C=C bond                 -112